Geometry (computed, isolated molecules, Å, at the energy minimum):

18
C5H8N2O3
C 1.5993 -1.3903 0.6529
H 1.6733 0.6058 -0.2736
H -2.4616 1.7755 0.8827
H 1.0887 -2.3363 0.4842
H -1.0285 0.3630 -2.6772
C -0.0179 -0.4333 -0.9513
C -0.6313 0.6888 -1.7189
N -1.7354 1.3117 0.3688
C 1.1105 -0.3202 -0.2516
H -0.5792 -1.3610 -0.8975
H 0.1092 1.4666 -1.9120
C -1.7911 1.3626 -0.9833
O -2.6752 1.9308 -1.5931
O 0.3970 -0.2655 2.3373
N 1.3022 -1.0528 2.1010
O 1.9761 -1.6200 2.9401
H 2.6721 -1.5522 0.6253
H -1.0081 0.8268 0.8663

Structure: NC(=O)C/C=C/C[N+](=O)[O-]

16
C4H8N2O2
N -2.3466 -0.9103 0.2114
H 2.4206 0.4417 0.7612
C -0.4775 -1.2512 -1.1169
C 1.3295 0.4469 0.7934
H -0.1113 -1.6747 -0.1854
H -0.2770 0.5673 -2.3088
O -3.5167 -0.8483 0.2691
C 0.8126 0.8442 -0.5534
H 1.3289 1.2587 2.6728
C 0.0387 0.1260 -1.3712
H 1.0901 1.8466 -0.8583
O -1.9216 -1.2544 -1.0905
H -0.2249 -1.9263 -1.9314
H -0.0808 1.4394 1.8842
H 1.0116 -0.5652 1.0552
N 0.9242 1.4597 1.7687

Structure: NC/C=C\CON=O

17
C4H8N2O3
H 1.3237 1.8311 1.9034
H 0.1081 0.7335 3.5440
H -0.3434 -0.4741 2.5583
H 0.0185 0.5801 -2.2724
N -0.3101 -1.9579 -2.1108
C 0.6613 0.6687 0.2678
H -1.6902 0.9445 -1.9514
C 1.0078 0.8021 1.7174
N -0.1248 0.5134 2.5863
O -1.3247 -0.9945 -2.0345
C -0.8444 0.3235 -1.6643
O -0.7359 -3.0699 -2.2476
H -1.3932 0.3066 0.4737
C -0.5589 0.4213 -0.2061
H 1.4865 0.7772 -0.4283
O 0.8336 -1.5803 -2.0492
H 1.8860 0.1748 1.9138

Structure: NC/C=C/CO[N+](=O)[O-]

17
C4H8N2O3
C -0.5951 -1.2965 -0.1015
H 1.9668 1.0414 -0.5200
H -1.3571 0.4604 0.9178
O -1.8349 1.5673 -2.6159
O -2.2559 0.2496 -0.9468
C -1.6765 -0.3322 0.2507
H 1.3756 -1.9592 -0.1096
C 0.6913 -1.1964 0.2429
H 1.8134 -0.5532 1.9135
N 2.3888 0.5009 0.2243
C 1.3373 -0.1067 1.0387
H 0.5964 0.6090 1.4020
H -2.5395 -0.8372 0.6788
N -1.4464 1.2268 -1.5359
H -0.9113 -2.1353 -0.7097
O -0.4901 1.6194 -0.9097
H 2.9374 1.1419 0.7805

Structure: NC/C=C\CO[N+](=O)[O-]

19
C6H11NO
C -0.1183 1.9961 1.1083
H -1.3954 -2.7761 -2.3754
H -1.0130 2.8903 -0.4981
C 0.0733 -2.1937 -0.8167
H 0.2415 2.9405 1.5171
H 1.4157 -0.4466 -0.9461
H 1.8355 1.1824 0.7967
N -0.3270 2.1693 -0.3243
C 0.7248 -0.9600 -0.2866
H -1.0301 1.7304 1.6592
H 0.7904 -2.8884 -1.2629
O -1.3622 -0.7851 -2.1401
C 0.4297 -0.4163 0.8932
H -0.4317 -2.7493 -0.0203
C -0.9736 -1.8934 -1.8627
C 0.9349 0.9152 1.3502
H -0.2919 -0.9160 1.5347
H -0.6836 1.3153 -0.7390
H 1.1810 0.8853 2.4128

Structure: NCC/C=C/CC=O

22
C6H14N2
H -2.4578 -0.9003 -0.5024
H -0.6218 -0.6200 1.1992
H -1.2967 -2.9863 0.1529
H 1.2703 0.7272 1.7529
H -1.2966 -0.6610 -1.8118
C 0.4829 0.4538 -0.2072
N -0.1475 3.0710 1.2577
C -1.1691 -2.5734 -0.8562
H 0.8571 -2.3752 -0.8663
H 2.4426 0.9584 0.4579
C -0.4968 -0.3815 0.1451
H 1.3167 3.0678 -0.2085
H -0.8643 2.6091 0.7117
H -1.9158 -3.0440 -1.4956
H 0.6113 0.6897 -1.2608
C 1.1685 2.6552 0.7912
N 0.1489 -2.8301 -1.4287
C -1.4230 -1.0701 -0.8087
C 1.4044 1.1402 0.7501
H 1.9163 3.1186 1.4349
H -0.2857 2.7702 2.2143
H 0.3560 -3.8194 -1.4216

Structure: NCC/C=C/CCN